# Electron affinities of radicals, calculated (gas phase, 298.15 K, machine-learned potential, ±0.5 kcal/mol)

| radical | anion | electron affinity (kcal/mol) |
| --- | --- | --- |
| [NH]S(=O)(=O)C1COCO1 | [NH-]S(=O)(=O)C1COCO1 | 84.0 |
| NS(=O)(=O)[C]1COCO1 | NS(=O)(=O)[C-]1COCO1 | 45.5 |